# Enthalpies of homolysis, computed (gas phase, 298.15 K, from a machine-learned potential, ±2 kJ/mol)

## CC(=O)OC1CCCC(O)O1

bond: radicals formed; enthalpy of homolysis (kJ/mol)
C-O: CC([O])=O + OC1CCC[CH]O1; 377
C-C: [CH3] + O=[C]OC1CCCC(O)O1; 390
C-H: CC(=O)OC1CCC[C](O)O1 + [H]; 394
C-O: C[C]=O + [O]C1CCCC(O)O1; 402
C-H: CC(=O)O[C]1CCCC(O)O1 + [H]; 408
C-H: [CH2]C(=O)OC1CCCC(O)O1 + [H]; 411
C-O: CC(=O)OC1CCC[CH]O1 + [OH]; 416
C-H: CC(=O)OC1C[CH]CC(O)O1 + [H]; 418
C-H: CC(=O)OC1[CH]CCC(O)O1 + [H]; 419
C-H: CC(=O)OC1CC[CH]C(O)O1 + [H]; 424
O-H: CC(=O)OC1CCCC([O])O1 + [H]; 440

## CC(=O)OC1CCCC(OC(C)=O)O1

C-O: CC([O])=O + CC(=O)OC1CCC[CH]O1; 381
C-C: [CH3] + CC(=O)OC1CCCC(O[C]=O)O1; 397
C-O: C[C]=O + CC(=O)OC1CCCC([O])O1; 405
C-H: [CH2]C(=O)OC1CCCC(OC(C)=O)O1 + [H]; 412
C-H: CC(=O)O[C]1CCCC(OC(C)=O)O1 + [H]; 413
C-H: CC(=O)OC1C[CH]CC(OC(C)=O)O1 + [H]; 416
C-H: CC(=O)OC1[CH]CCC(OC(C)=O)O1 + [H]; 418

## CC(=O)OC1CCCCO1

C-O: CC([O])=O + [CH]1CCCCO1; 381
C-C: [CH3] + O=[C]OC1CCCCO1; 391
C-H: CC(=O)OC1CCC[CH]O1 + [H]; 407
C-O: C[C]=O + [O]C1CCCCO1; 407
C-H: CC(=O)O[C]1CCCCO1 + [H]; 410
C-H: [CH2]C(=O)OC1CCCCO1 + [H]; 412
C-H: CC(=O)OC1C[CH]CCO1 + [H]; 416
C-H: CC(=O)OC1CC[CH]CO1 + [H]; 420
C-H: CC(=O)OC1[CH]CCCO1 + [H]; 420